**Conformers, computed (gas phase, atoms numbered as in the SMILES, hydrogens last, ±0.4 kJ/mol)**

CS[C@@H]1COC(=O)[C@@H]1C

conformer: shape, relative energy (kJ/mol)
1: C1-S2-C3-C4 54°, 0.00
2: C1-S2-C3-C4 -173°, 3.15
3: C1-S2-C3-C4 -71°, 3.33
4: C1-S2-C3-C4 -72°, 3.99
5: C1-S2-C3-C4 -161°, 4.85

CS[C@@H]1COC(=O)[C@H]1C

1: C1-S2-C3-C4 -70°, 0.00
2: C1-S2-C3-C4 69°, 1.15
3: C1-S2-C3-C4 -153°, 2.41
4: C1-S2-C3-C4 58°, 4.33
5: C1-S2-C3-C4 -177°, 6.46

CO[C@@H]1N[C@@H](C(=O)C(F)(F)c2nnn[nH]2)C[C@@H]2CCCC[C@@H]21

1: C1-O2-C3-N4 -167°; N4-C5-C6-O7 3°; C5-C6-C8-F9 138°; C6-C8-C11-N12 88°; O2 on C3 equatorial; C6 on C5 axial; C18 on C17 equatorial; C21 on C22 axial; C16 on C17 axial; C3 on C22 equatorial, 0.00
2: C1-O2-C3-N4 -74°; N4-C5-C6-O7 1°; C5-C6-C8-F9 21°; C6-C8-C11-N12 88°; O2 on C3 equatorial; C6 on C5 axial; C18 on C17 equatorial; C21 on C22 axial; C16 on C17 axial; C3 on C22 equatorial, 1.11
3: C1-O2-C3-N4 -168°; N4-C5-C6-O7 125°; C5-C6-C8-F9 92°; C6-C8-C11-N12 146°; O2 on C3 equatorial; C6 on C5 axial; C18 on C17 equatorial; C21 on C22 axial; C16 on C17 axial; C3 on C22 equatorial; hydrogen bond N15-H···O7 2.21 Å, 6.07
4: C1-O2-C3-N4 -169°; N4-C5-C6-O7 93°; C5-C6-C8-F9 33°; C6-C8-C11-N12 38°; O2 on C3 equatorial; C6 on C5 axial; C18 on C17 equatorial; C21 on C22 axial; C16 on C17 axial; C3 on C22 equatorial, 9.94
5: C1-O2-C3-N4 -167°; N4-C5-C6-O7 -10°; C5-C6-C8-F9 176°; C6-C8-C11-N12 -55°; O2 on C3 equatorial; C6 on C5 axial; C18 on C17 equatorial; C21 on C22 axial; C16 on C17 axial; C3 on C22 equatorial, 9.99

CO[C@@H]1N[C@@H](C(=O)C(F)(F)c2nnn[nH]2)C[C@@H]2CCCC[C@H]21

1: C1-O2-C3-N4 -65°; N4-C5-C6-O7 71°; C5-C6-C8-F9 163°; C6-C8-C11-N12 47°, 0.00
2: C1-O2-C3-N4 -75°; N4-C5-C6-O7 129°; C5-C6-C8-F9 -152°; C6-C8-C11-N12 43°, 4.85
3: C1-O2-C3-N4 61°; N4-C5-C6-O7 19°; C5-C6-C8-F9 132°; C6-C8-C11-N12 95°, 7.42
4: C1-O2-C3-N4 61°; N4-C5-C6-O7 19°; C5-C6-C8-F9 130°; C6-C8-C11-N12 89°, 7.57
5: C1-O2-C3-N4 61°; N4-C5-C6-O7 18°; C5-C6-C8-F9 20°; C6-C8-C11-N12 -144°; hydrogen bond N15-H···O7 2.23 Å, 8.00

CO[C@@H]1N[C@@H](C(=O)C(F)(F)c2nnn[nH]2)C[C@H]2CCCC[C@@H]21

1: C1-O2-C3-N4 -65°; N4-C5-C6-O7 -1°; C5-C6-C8-F9 -93°; C6-C8-C11-N12 -142°; O2 on C3 axial; C6 on C5 equatorial; C18 on C17 equatorial; C21 on C22 equatorial; C16 on C17 equatorial; C3 on C22 equatorial, 0.00
2: C1-O2-C3-N4 -65°; N4-C5-C6-O7 8°; C5-C6-C8-F9 113°; C6-C8-C11-N12 132°; O2 on C3 axial; C6 on C5 equatorial; C18 on C17 equatorial; C21 on C22 equatorial; C16 on C17 equatorial; C3 on C22 equatorial, 1.61
3: C1-O2-C3-N4 -67°; N4-C5-C6-O7 138°; C5-C6-C8-F9 -163°; C6-C8-C11-N12 33°; O2 on C3 axial; C6 on C5 equatorial; C18 on C17 equatorial; C21 on C22 equatorial; C16 on C17 equatorial; C3 on C22 equatorial, 2.11
4: C1-O2-C3-N4 -67°; N4-C5-C6-O7 23°; C5-C6-C8-F9 122°; C6-C8-C11-N12 120°; O2 on C3 axial; C6 on C5 equatorial; C18 on C17 equatorial; C21 on C22 equatorial; C16 on C17 equatorial; C3 on C22 equatorial, 2.22
5: C1-O2-C3-N4 -66°; N4-C5-C6-O7 21°; C5-C6-C8-F9 12°; C6-C8-C11-N12 -137°; O2 on C3 axial; C6 on C5 equatorial; C18 on C17 equatorial; C21 on C22 equatorial; C16 on C17 equatorial; C3 on C22 equatorial, 2.59

CO[C@@H]1N[C@@H](C(=O)C(F)(F)c2nnn[nH]2)C[C@H]2CCCC[C@H]21

1: C1-O2-C3-N4 -73°; N4-C5-C6-O7 1°; C5-C6-C8-F9 15°; C6-C8-C11-N12 114°, 0.00
2: C1-O2-C3-N4 -65°; N4-C5-C6-O7 1°; C5-C6-C8-F9 135°; C6-C8-C11-N12 104°, 2.15
3: C1-O2-C3-N4 -170°; N4-C5-C6-O7 -3°; C5-C6-C8-F9 -95°; C6-C8-C11-N12 -146°; hydrogen bond N15-H···O7 2.21 Å, 6.85
4: C1-O2-C3-N4 -76°; N4-C5-C6-O7 3°; C5-C6-C8-F9 -95°; C6-C8-C11-N12 -145°; hydrogen bond N15-H···O7 2.22 Å, 12.38
5: C1-O2-C3-N4 -158°; N4-C5-C6-O7 121°; C5-C6-C8-F9 92°; C6-C8-C11-N12 147°; hydrogen bond N15-H···O7 2.21 Å, 13.61